Relaxed molecules, calculated positions (Å). Atoms in no particular order

14
C3H7BO2S
C 0.223 -0.841 -0.929
H 0.553 1.274 1.057
O -2.383 1.476 -0.113
O -0.260 1.737 0.829
B -1.192 0.927 0.252
C 1.499 -0.901 -0.544
H 0.024 -0.931 -1.990
H -2.415 2.412 0.099
H 2.303 -1.050 -1.250
H 3.251 -0.519 0.944
C -0.948 -0.617 -0.017
S 1.963 -0.793 1.159
H -0.772 -1.114 0.942
H -1.846 -1.059 -0.444

Bonds of each atom but hydrogen, with their lengths:
C1: C6 1.334, H7 1.083, C11 1.501
O3: B5 1.361, H8 0.960
O4: H2 0.963, B5 1.363
B5: O3 1.361, O4 1.363, C11 1.586
C6: C1 1.334, H9 1.080, S12 1.768
C11: C1 1.501, B5 1.586, H13 1.094, H14 1.088
S12: C6 1.768, H10 1.334

Double bond: C1=C6

SMILES: OB(O)C/C=C\S

Atoms in the order of the SMILES: O3, B5, O4, C11, C1, C6, S12

27
C10H13NO2S
H 2.511 1.075 -1.764
H 2.614 -3.463 -1.704
C 1.106 1.019 -0.169
H 3.873 -3.273 -0.451
C 1.654 -0.892 -1.676
H -5.234 -0.097 1.949
C -4.440 0.499 1.527
N 1.823 1.316 0.832
C -0.773 1.295 1.218
C 2.891 -2.952 -0.783
S -3.185 2.262 0.172
H -5.590 1.878 0.257
O 3.781 -0.751 -0.599
O -0.243 0.977 -0.076
H 1.733 -1.185 -2.727
C 1.544 0.624 -1.552
H -2.671 -0.444 2.476
C -4.652 1.524 0.651
H 2.803 1.259 0.572
H 0.756 -1.384 -1.295
H -0.383 0.596 1.957
C 2.872 -1.459 -0.975
C -3.060 0.311 1.809
H 2.148 -3.219 -0.030
H 0.812 0.997 -2.266
H -0.432 2.292 1.497
C -2.254 1.195 1.148

Bonds of each atom but hydrogen, with their lengths:
C3: N8 1.267, O14 1.353, C16 1.504
C5: H15 1.094, C16 1.525, H20 1.093, C22 1.515
C7: H6 1.079, C18 1.365, C23 1.421
N8: C3 1.267, H19 1.016
C9: O14 1.434, H21 1.089, H26 1.090, C27 1.486
C10: H2 1.089, H4 1.085, C22 1.505, H24 1.091
S11: C18 1.711, C27 1.720
O13: C22 1.212
O14: C3 1.353, C9 1.434
C16: H1 1.088, C3 1.504, C5 1.525, H25 1.088
C18: C7 1.365, S11 1.711, H12 1.077
C22: C5 1.515, C10 1.505, O13 1.212
C23: C7 1.421, H17 1.080, C27 1.367
C27: C9 1.486, S11 1.720, C23 1.367

Double bonds: C3=N8, O13=C22
Aromatic bonds: C7:C18, C7:C23, S11:C18, S11:C27, C23:C27

SMILES: CC(=O)CCC(=N)OCc1cccs1

Atoms in the order of the SMILES: C10, C22, O13, C5, C16, C3, N8, O14, C9, C27, C23, C7, C18, S11